**Computed electron affinities of radicals (gas phase, 298.15 K, ±0.5 kcal/mol)**

radical: anion; electron affinity (kcal/mol)
CN(C)C=COP([O])(=O)O: CN(C)C=COP(=O)([O-])O; 73.8
N#C[CH]C#CCC=O: N#C[CH-]C#CCC=O; 52.8
N#CCC#C[CH]C=O: N#CCC#C[CH-]C=O; 58.0
[CH2]C(=O)CC1C=C1C(F)F: [CH2-]C(=O)CC1C=C1C(F)F; 51.5
CC(=O)[CH]C1C=C1C(F)F: CC(=O)[CH-]C1C=C1C(F)F; 48.6
C=CC([CH]C#N)NC=C[SiH3]: C=CC([CH-]C#N)NC=C[SiH3]; 48.4
C=CC(CC#N)[N]C=C[SiH3]: C=CC(CC#N)[N-]C=C[SiH3]; 54.5
[O]CCC=CC(=O)OCc1ccco1: O=C(C=CCC[O-])OCc1ccco1; 53.5